Conformers (computed, isolated molecules, atoms numbered as in the SMILES, hydrogens last, ±0.1 kcal/mol)

O=S(=O)(Nc1ccncn1)c1nncs1:

conformer,shape,energy above the lowest (kcal/mol)
1,O1-S2-N4-C5 173°; S2-N4-C5-C6 26°; O1-S2-C11-N12 -72°,0.00
2,O1-S2-N4-C5 -44°; S2-N4-C5-C6 11°; O1-S2-C11-N12 40°,0.04
3,O1-S2-N4-C5 -43°; S2-N4-C5-C6 8°; O1-S2-C11-N12 40°,0.04
4,O1-S2-N4-C5 -177°; S2-N4-C5-C6 24°; O1-S2-C11-N12 -134°,0.52
5,O1-S2-N4-C5 167°; S2-N4-C5-C6 -174°; O1-S2-C11-N12 -64°,1.70

O=S(=O)(Nc1ccnnc1)[C@]12CCNC[C@H]1CC2:

conformer,shape,energy above the lowest (kcal/mol)
1,O1-S2-N4-C5 52°; S2-N4-C5-C6 -45°; O1-S2-C11-C12 -175°; S2 on C11 axial; C18 on C11 axial; C17 on C16 axial,0.00
2,O1-S2-N4-C5 -143°; S2-N4-C5-C6 160°; O1-S2-C11-C12 -170°,0.19
3,O1-S2-N4-C5 -152°; S2-N4-C5-C6 -2°; O1-S2-C11-C12 -174°,0.24
4,O1-S2-N4-C5 155°; S2-N4-C5-C6 -26°; O1-S2-C11-C12 165°,1.37
5,O1-S2-N4-C5 150°; S2-N4-C5-C6 -164°; O1-S2-C11-C12 -71°,1.50

O=S(=O)(Nc1ccnnc1)[C@H]1CCCS1:

conformer,shape,energy above the lowest (kcal/mol)
1,O1-S2-N4-C5 52°; S2-N4-C5-C6 -43°; O1-S2-C11-C12 75°,0.00
2,O1-S2-N4-C5 -175°; S2-N4-C5-C6 -40°; O1-S2-C11-C12 -61°,0.74
3,O1-S2-N4-C5 -173°; S2-N4-C5-C6 48°; O1-S2-C11-C12 176°,1.10
4,O1-S2-N4-C5 -171°; S2-N4-C5-C6 138°; O1-S2-C11-C12 -61°,1.59
5,O1-S2-N4-C5 -9°; S2-N4-C5-C6 153°; O1-S2-C11-C12 -55°,2.34

O=S(=O)(Nc1ccnnc1)c1nnns1:

conformer,shape,energy above the lowest (kcal/mol)
1,O1-S2-N4-C5 -175°; S2-N4-C5-C6 -54°; O1-S2-C11-N12 76°,0.00
2,O1-S2-N4-C5 175°; S2-N4-C5-C6 -119°; O1-S2-C11-N12 -76°,0.42
3,O1-S2-N4-C5 -52°; S2-N4-C5-C6 -122°; O1-S2-C11-N12 156°,0.45
4,O1-S2-N4-C5 -37°; S2-N4-C5-C6 -1°; O1-S2-C11-N12 46°,0.97
5,O1-S2-N4-C5 177°; S2-N4-C5-C6 -23°; O1-S2-C11-N12 143°,1.38

O=S(=O)(Nc1ccnnc1/C=N/c1ncns1)c1ccnnc1:

conformer,shape,energy above the lowest (kcal/mol)
1,O1-S2-N4-C5 -176°; S2-N4-C5-C6 -33°; N9-C10-C11-N12 -179°; C11-N12-C13-N14 4°; O1-S2-C18-C19 -147°; hydrogen bond N4-H···N12 1.85 Å,0.00
2,O1-S2-N4-C5 -178°; S2-N4-C5-C6 -26°; N9-C10-C11-N12 179°; C11-N12-C13-N14 -2°; O1-S2-C18-C19 -145°; hydrogen bond N4-H···N12 1.85 Å,0.01
3,O1-S2-N4-C5 51°; S2-N4-C5-C6 -41°; N9-C10-C11-N12 -179°; C11-N12-C13-N14 0°; O1-S2-C18-C19 -14°; hydrogen bond N4-H···N12 1.86 Å,0.03
4,O1-S2-N4-C5 179°; S2-N4-C5-C6 29°; N9-C10-C11-N12 -179°; C11-N12-C13-N14 5°; O1-S2-C18-C19 -28°; hydrogen bond N4-H···N12 1.86 Å,0.08
5,O1-S2-N4-C5 -178°; S2-N4-C5-C6 -53°; N9-C10-C11-N12 -178°; C11-N12-C13-N14 -1°; O1-S2-C18-C19 -154°; hydrogen bond N4-H···N12 1.88 Å,0.19

O=S(=O)(Nc1ccnnc1/C=N\c1ncns1)c1ccnnc1:

conformer,shape,energy above the lowest (kcal/mol)
1,O1-S2-N4-C5 178°; S2-N4-C5-C6 -76°; N9-C10-C11-N12 -115°; C11-N12-C13-N14 -74°; O1-S2-C18-C19 23°; hydrogen bond N4-H···N14 1.87 Å,0.00
2,O1-S2-N4-C5 -48°; S2-N4-C5-C6 75°; N9-C10-C11-N12 116°; C11-N12-C13-N14 75°; O1-S2-C18-C19 19°; hydrogen bond N4-H···N14 1.88 Å,0.20
3,O1-S2-N4-C5 -167°; S2-N4-C5-C6 13°; N9-C10-C11-N12 -130°; C11-N12-C13-N14 33°; O1-S2-C18-C19 -4°,0.77
4,O1-S2-N4-C5 -31°; S2-N4-C5-C6 -101°; N9-C10-C11-N12 -108°; C11-N12-C13-N14 -67°; O1-S2-C18-C19 4°; hydrogen bond N4-H···N14 1.93 Å,2.34